Bonds broken and formed (calculated, isolated molecules, 298.15 K, bond dissociation enthalpies in kJ/mol, machine-learned potential, ±2 kJ/mol)

CC(=O)OC=NCc1ccc(Cl)cc1 + OO → CC(=O)OO + OC=NCc1ccc(Cl)cc1: ΔH -43.5 kJ/mol
  broken: O-C in CC(=O)OC=NCc1ccc(Cl)cc1 388.0, O-O in OO 209.5
  formed: O-O in CC(=O)OO 191.6, C-O in OC=NCc1ccc(Cl)cc1 449.4

COCCC(Cl)c1ccc(N)cc1 + S → COCS + CC(Cl)c1ccc(N)cc1: ΔH 20.7 kJ/mol
  broken: C-C in COCCC(Cl)c1ccc(N)cc1 367.8, S-H in S 380.5
  formed: C-S in COCS 302.8, C-H in CC(Cl)c1ccc(N)cc1 424.8

CP(C)(=O)c1ccc(CO)cc1 + [H][H] → CP(C)(=O)c1ccccc1 + CO: ΔH -22.5 kJ/mol
  broken: C-C in CP(C)(=O)c1ccc(CO)cc1 415.3, H-H in [H][H] 435.4
  formed: C-H in CP(C)(=O)c1ccccc1 471.6, C-H in CO 401.6

CCc1cc(C(C)C)on1 + ClCl → CCc1cc(Cl)on1 + CC(C)Cl: ΔH -70.9 kJ/mol
  broken: C-C in CCc1cc(C(C)C)on1 459.1, Cl-Cl in ClCl 242.0
  formed: C-Cl in CCc1cc(Cl)on1 415.2, C-Cl in CC(C)Cl 356.8